**Geometry and vibrations of c1nnc(CN[C@H]2CC[C@@H]3CCC[C@H]4CCCC[C@]432)o1, C16H25N3O, calculated (isolated molecules, Å, at the energy minimum)**

Vibrational wavenumbers, cm⁻¹: 19, 34, 45, 82, 92, 135, 165, 176, 192, 214, 237, 276, 298, 337, 348, 351, 399, 404, 427, 445, 469, 485, 528, 554, 608, 624, 653, 662, 680, 721, 762, 785, 804, 816, 850, 853, 860, 879, 884, 896, 906, 924, 945, 948, 965, 971, 991, 1001, 1007, 1018, 1021, 1046, 1048, 1059, 1075, 1088, 1097, 1115, 1119, 1140, 1142, 1150, 1166, 1185, 1207, 1216, 1224, 1233, 1250, 1256, 1278, 1283, 1291, 1299, 1305, 1321, 1324, 1335, 1352, 1357, 1361, 1364, 1372, 1374, 1377, 1384, 1388, 1399, 1402, 1409, 1419, 1478, 1487, 1488, 1492, 1493, 1496, 1499, 1504, 1507, 1512, 1517, 1560, 1625, 2992, 3007, 3007, 3021, 3023, 3024, 3026, 3028, 3029, 3034, 3050, 3061, 3063, 3063, 3069, 3070, 3077, 3081, 3086, 3093, 3096, 3100, 3107, 3298, 3525
Zero-point energy: 252.5 kcal/mol
Entropy at 298.15 K (vibrations below 60 cm^-1 counted as 60): 545.4 J/(mol K)
Rotational constants (GHz): 0.653, 0.249, 0.212

45
C16H25N3O
C 1.216 -2.028 2.807
C -1.285 0.998 -0.493
H -1.194 1.893 0.133
H -3.102 -1.925 0.063
H 0.967 -1.526 -1.247
H 0.420 2.286 1.605
O 1.227 -3.302 2.337
C 1.509 2.311 -0.288
H 0.522 0.985 -3.369
H -1.069 -2.920 -1.017
H -1.131 2.777 -3.473
C 0.596 1.796 -2.640
H 1.993 0.623 -1.536
H -0.676 -2.137 0.503
C -2.395 -1.298 -0.483
C -2.320 0.079 0.169
C 1.199 1.714 1.102
N 0.278 -1.822 3.667
H 2.066 1.723 1.765
H -2.779 -1.209 -1.503
C 1.110 1.235 -1.317
H -1.915 0.634 -2.536
C 0.188 -3.853 3.001
H 2.645 -0.340 0.421
H 1.322 2.509 -3.040
H 2.214 -0.200 2.959
H 0.938 3.225 -0.445
N 1.831 -0.701 0.901
H -0.041 -4.886 2.818
H 0.003 -0.050 1.583
C 0.732 0.269 0.839
N -0.409 -3.040 3.797
C -1.019 -1.950 -0.519
H -3.297 0.568 0.136
C -0.013 -1.051 -1.232
H 2.560 2.580 -0.396
C 0.108 0.325 -0.575
H -2.078 -0.051 1.227
C 2.196 -1.049 2.267
C -1.764 1.482 -1.864
H -0.326 -0.926 -2.272
H 3.184 -1.508 2.262
H -2.739 1.961 -1.745
C -0.773 2.450 -2.496
H -0.701 3.347 -1.875